Computed conformers (gas phase, atoms numbered as in the SMILES, hydrogens last, from a machine-learned potential, ±0.004 eV)

Cl[C@]12CCNC[C@H]1C2:

conformer: shape | relative energy (eV)
1: differs in other angles | 0.000
2: differs in other angles | 0.029
3: differs in other angles | 0.043
4: differs in other angles | 0.191

CO[C@H]1CC[C@@H](c2ccncc2)C1:

1: C1-O2-C3-C4 168°; C5-C6-C7-C8 -116° | 0.000
2: C1-O2-C3-C4 76°; C5-C6-C7-C8 -112° | 0.002
3: C1-O2-C3-C4 175°; C5-C6-C7-C8 -122° | 0.056
4: C1-O2-C3-C4 172°; C5-C6-C7-C8 -178° | 0.068
5: C1-O2-C3-C4 71°; C5-C6-C7-C8 -124° | 0.081

C=CONc1ocnc1NC(=O)Nc1ccc(CO)c(CN)c1:

1: C1-C2-O3-N4 1°; C2-O3-N4-C5 -120°; O3-N4-C5-O6 86°; N8-C9-N10-C11 152°; C9-N10-C11-O12 9°; hydrogen bond N4-H···O12 1.94 Å; hydrogen bond O19-H···N22 1.95 Å | 0.000
2: C1-C2-O3-N4 177°; C2-O3-N4-C5 -117°; O3-N4-C5-O6 86°; N8-C9-N10-C11 157°; C9-N10-C11-O12 4°; hydrogen bond N4-H···O12 1.93 Å; hydrogen bond N22-H···O19 2.24 Å | 0.147
3: C1-C2-O3-N4 2°; C2-O3-N4-C5 -118°; O3-N4-C5-O6 86°; N8-C9-N10-C11 152°; C9-N10-C11-O12 8°; hydrogen bond N4-H···O12 1.93 Å | 0.169
4: C1-C2-O3-N4 -179°; C2-O3-N4-C5 120°; O3-N4-C5-O6 -85°; N8-C9-N10-C11 -157°; C9-N10-C11-O12 -5°; hydrogen bond N4-H···O12 1.91 Å | 0.182
5: C1-C2-O3-N4 -173°; C2-O3-N4-C5 114°; O3-N4-C5-O6 -87°; N8-C9-N10-C11 -154°; C9-N10-C11-O12 -4°; hydrogen bond N4-H···O12 1.93 Å | 0.286

O=S(=O)(Nc1ccc2ncnnc2c1)c1nccc2ncncc12:

1: O1-S2-N4-C5 -180°; S2-N4-C5-C6 -66°; O1-S2-C15-N16 85° | 0.000
2: O1-S2-N4-C5 178°; S2-N4-C5-C6 62°; O1-S2-C15-N16 -86° | 0.001
3: O1-S2-N4-C5 174°; S2-N4-C5-C6 -126°; O1-S2-C15-N16 -85° | 0.034
4: O1-S2-N4-C5 55°; S2-N4-C5-C6 130°; O1-S2-C15-N16 -143° | 0.034
5: O1-S2-N4-C5 173°; S2-N4-C5-C6 -137°; O1-S2-C15-N16 -90° | 0.035